# Geometry and vibrations, calculated (isolated molecules, Å, at the energy minimum)

## CNc1cn[nH]c1C(=O)Oc1ccccn1, C10H10N4O2

Harmonic vibrations (cm^-1): 24, 36, 62, 80, 124, 149, 169, 178, 195, 255, 284, 339, 407, 419, 461, 494, 498, 527, 587, 626, 644, 655, 707, 726, 749, 772, 780, 830, 849, 866, 895, 953, 982, 1009, 1011, 1060, 1074, 1105, 1124, 1154, 1160, 1166, 1171, 1251, 1261, 1287, 1292, 1316, 1329, 1397, 1452, 1467, 1470, 1496, 1501, 1509, 1529, 1562, 1629, 1639, 1650, 1766, 3006, 3085, 3143, 3184, 3199, 3218, 3237, 3267, 3595, 3678
Zero-point energy: 125.5 kcal/mol
Entropy at 298.15 K (vibrations below 60 cm^-1 counted as 60): 494.6 J/(mol K)
Rotational constants (GHz): 1.419, 0.261, 0.230

26
CNc1cn[nH]c1C(=O)Oc1ccccn1
C 0.167 -0.783 -4.427
N -0.215 -0.637 -3.039
C -0.241 0.623 -2.501
C -0.358 1.870 -3.155
N -0.397 2.877 -2.277
N -0.310 2.312 -1.083
C -0.206 0.952 -1.150
C -0.045 0.066 -0.028
O 0.109 -1.130 -0.120
O -0.074 0.756 1.149
C 0.090 0.063 2.337
C -0.703 -1.039 2.640
C -0.520 -1.625 3.881
C 0.425 -1.089 4.751
C 1.147 0.018 4.335
N 0.987 0.595 3.137
H -0.570 -0.300 -5.068
H 1.149 -0.354 -4.646
H 0.182 -1.840 -4.677
H 0.128 -1.334 -2.398
H -0.417 2.078 -4.208
H -0.291 2.874 -0.252
H -1.417 -1.418 1.927
H -1.107 -2.486 4.165
H 0.598 -1.518 5.726
H 1.889 0.470 4.979

## O=C[C@H](CF)Cc1cccs1, C8H9FOS

Harmonic vibrations (cm^-1): 25, 41, 76, 100, 130, 187, 223, 279, 298, 385, 506, 558, 584, 590, 648, 707, 750, 764, 811, 846, 869, 883, 915, 936, 967, 1047, 1071, 1096, 1110, 1138, 1187, 1224, 1257, 1279, 1313, 1338, 1389, 1396, 1414, 1427, 1479, 1489, 1518, 1576, 1786, 2914, 3005, 3061, 3072, 3119, 3122, 3202, 3224, 3256
Zero-point energy: 96.6 kcal/mol
Entropy at 298.15 K (vibrations below 60 cm^-1 counted as 60): 437.5 J/(mol K)
Rotational constants (GHz): 1.869, 0.571, 0.493

20
O=C[C@H](CF)Cc1cccs1
O 3.420 0.558 0.848
C 2.740 -0.432 0.939
C 1.278 -0.504 0.559
C 1.017 -1.775 -0.220
F 1.717 -1.729 -1.419
C 0.816 0.763 -0.162
C -0.668 0.809 -0.356
C -1.628 1.139 0.562
C -2.951 1.036 0.051
C -2.973 0.628 -1.252
S -1.392 0.371 -1.854
H 3.166 -1.373 1.335
H 0.726 -0.609 1.502
H -0.040 -1.883 -0.456
H 1.361 -2.653 0.327
H 1.332 0.830 -1.119
H 1.135 1.626 0.421
H -1.390 1.456 1.567
H -3.840 1.263 0.617
H -3.828 0.478 -1.889

## CC(C)CC(=O)OC[S@](C)=O, C7H14O3S

Harmonic vibrations (cm^-1): 30, 46, 58, 93, 111, 151, 227, 232, 236, 259, 261, 299, 331, 340, 382, 412, 430, 527, 605, 663, 691, 725, 848, 863, 900, 936, 942, 958, 980, 987, 999, 1057, 1126, 1139, 1152, 1195, 1213, 1264, 1292, 1322, 1332, 1355, 1374, 1408, 1412, 1425, 1446, 1451, 1465, 1480, 1495, 1502, 1513, 1520, 1799, 3028, 3030, 3040, 3048, 3056, 3077, 3093, 3101, 3108, 3115, 3119, 3154, 3156, 3165
Zero-point energy: 130.9 kcal/mol
Entropy at 298.15 K (vibrations below 60 cm^-1 counted as 60): 480.3 J/(mol K)
Rotational constants (GHz): 2.025, 0.442, 0.425

25
CC(C)CC(=O)OC[S@](C)=O
C 1.972 0.787 -0.467
C 1.020 1.769 0.205
C 1.191 3.168 -0.372
C -0.428 1.321 0.045
C -0.738 0.038 0.763
O -0.152 -0.397 1.719
O -1.810 -0.574 0.199
C -2.250 -1.771 0.815
S -1.812 -3.270 -0.117
C -0.056 -2.933 -0.262
O -2.385 -3.149 -1.474
H 3.004 1.117 -0.362
H 1.751 0.713 -1.534
H 1.894 -0.207 -0.028
H 1.245 1.795 1.273
H 0.961 3.174 -1.440
H 2.216 3.515 -0.251
H 0.531 3.884 0.117
H -0.690 1.204 -1.008
H -1.108 2.074 0.453
H -1.848 -1.872 1.822
H -3.337 -1.753 0.818
H 0.073 -2.033 -0.861
H 0.374 -3.786 -0.780
H 0.382 -2.816 0.727

## CC(=O)O[C@H]1CCN(Cc2ccccc2)C(=O)C1, C14H17NO3

Harmonic vibrations (cm^-1): 15, 21, 51, 62, 71, 80, 94, 121, 190, 216, 229, 239, 312, 338, 353, 402, 411, 428, 464, 505, 519, 565, 584, 616, 628, 636, 660, 713, 719, 744, 778, 828, 859, 866, 897, 904, 939, 967, 977, 990, 993, 1009, 1018, 1023, 1046, 1050, 1074, 1089, 1100, 1115, 1133, 1173, 1184, 1199, 1203, 1232, 1247, 1277, 1282, 1293, 1331, 1351, 1356, 1372, 1379, 1382, 1392, 1402, 1416, 1462, 1479, 1480, 1486, 1488, 1493, 1499, 1532, 1536, 1633, 1653, 1717, 1797, 3021, 3053, 3053, 3060, 3065, 3068, 3100, 3127, 3134, 3134, 3137, 3166, 3178, 3180, 3188, 3196, 3206
Zero-point energy: 183.6 kcal/mol
Entropy at 298.15 K (vibrations below 60 cm^-1 counted as 60): 546.6 J/(mol K)
Rotational constants (GHz): 0.562, 0.357, 0.275

35
CC(=O)O[C@H]1CCN(Cc2ccccc2)C(=O)C1
C 2.623 -1.716 0.980
C 1.298 -2.416 0.925
O 0.906 -3.248 1.702
O 0.580 -1.987 -0.131
C -0.746 -2.539 -0.278
C -1.690 -1.930 0.739
C -1.617 -0.419 0.663
N -1.666 0.092 -0.702
C -1.661 1.548 -0.805
C -0.352 2.129 -0.328
C -0.285 2.894 0.833
C 0.937 3.379 1.294
C 2.103 3.098 0.594
C 2.043 2.334 -0.570
C 0.824 1.853 -1.029
C -1.346 -0.628 -1.816
O -1.213 -0.109 -2.915
C -1.191 -2.128 -1.661
H 3.161 -2.030 1.867
H 3.197 -1.958 0.088
H 2.467 -0.638 0.988
H -0.686 -3.620 -0.169
H -1.441 -2.255 1.747
H -2.699 -2.278 0.510
H -0.696 -0.068 1.137
H -2.449 0.024 1.214
H -2.483 1.935 -0.201
H -1.838 1.795 -1.848
H -1.192 3.108 1.384
H 0.976 3.970 2.198
H 3.053 3.471 0.950
H 2.948 2.119 -1.122
H 0.772 1.260 -1.933
H -2.153 -2.593 -1.884
H -0.483 -2.448 -2.421